Bond lengths and angles (calculated, isolated molecules, atoms numbered as in the SMILES, hydrogens last)

CCCC(=O)N(C)Cc1ccc(Cl)cc1:

{"bond": "C1-C2", "length_angstrom": 1.522}
{"bond": "C2-C3", "length_angstrom": 1.522}
{"bond": "C3-C4", "length_angstrom": 1.521}
{"bond": "C4=O5", "length_angstrom": 1.224}
{"bond": "C4-N6", "length_angstrom": 1.363}
{"bond": "N6-C7", "length_angstrom": 1.448}
{"bond": "N6-C8", "length_angstrom": 1.456}
{"bond": "C8-C9", "length_angstrom": 1.507}
{"bond": "C9:C10", "length_angstrom": 1.391}
{"bond": "C10:C11", "length_angstrom": 1.392}
{"bond": "C11:C12", "length_angstrom": 1.386}
{"bond": "C12-Cl13", "length_angstrom": 1.733}
{"bond": "C12:C14", "length_angstrom": 1.391}
{"bond": "C14:C15", "length_angstrom": 1.388}
{"bond": "C15:C9", "length_angstrom": 1.397}

{"angle": "C1-C2-C3", "value_degrees": 112.5}
{"angle": "C2-C3-C4", "value_degrees": 112.2}
{"angle": "C3-C4-O5", "value_degrees": 121.3}
{"angle": "C3-C4-N6", "value_degrees": 117.3}
{"angle": "O5-C4-N6", "value_degrees": 121.3}
{"angle": "C4-N6-C7", "value_degrees": 125.2}
{"angle": "C4-N6-C8", "value_degrees": 118.7}
{"angle": "C7-N6-C8", "value_degrees": 115.7}
{"angle": "N6-C8-C9", "value_degrees": 112.5}
{"angle": "C8-C9-C10", "value_degrees": 121.2}
{"angle": "C8-C9-C15", "value_degrees": 119.8}
{"angle": "C10-C9-C15", "value_degrees": 119.0}
{"angle": "C9-C10-C11", "value_degrees": 121.1}
{"angle": "C10-C11-C12", "value_degrees": 118.9}

CCCN(C)C(=O)CC:

{"bond": "C1-C2", "length_angstrom": 1.521}
{"bond": "C2-C3", "length_angstrom": 1.525}
{"bond": "C3-N4", "length_angstrom": 1.454}
{"bond": "N4-C5", "length_angstrom": 1.448}
{"bond": "N4-C6", "length_angstrom": 1.365}
{"bond": "C6=O7", "length_angstrom": 1.222}
{"bond": "C6-C8", "length_angstrom": 1.519}
{"bond": "C8-C9", "length_angstrom": 1.517}

{"angle": "C1-C2-C3", "value_degrees": 112.8}
{"angle": "C2-C3-N4", "value_degrees": 112.9}
{"angle": "C3-N4-C5", "value_degrees": 116.6}
{"angle": "C3-N4-C6", "value_degrees": 119.2}
{"angle": "C5-N4-C6", "value_degrees": 123.2}
{"angle": "N4-C6-O7", "value_degrees": 122.1}
{"angle": "N4-C6-C8", "value_degrees": 116.6}
{"angle": "O7-C6-C8", "value_degrees": 121.2}
{"angle": "C6-C8-C9", "value_degrees": 111.6}